Proton affinities (calculated, gas phase, 298.15 K, ±0.02 eV)

FCNc1ccccc1

ion formed	atom	proton affinity (eV)
FC[NH2+]c1ccccc1	N	8.957

O=S(=O)(Nc1cnnnc1B(O)O)C1CCCCC1

ion formed	atom	proton affinity (eV)
O=S(=O)(Nc1cn[nH+]nc1B(O)O)C1CCCCC1	N	9.683
O=S(=O)(Nc1c[nH+]nnc1B(O)O)C1CCCCC1	N	9.395
O=S(=O)(Nc1cnn[nH+]c1B(O)O)C1CCCCC1	N	9.118
O=S(=[OH+])(Nc1cnnnc1B(O)O)C1CCCCC1	O	8.259

C=C(C)COOC(C)=O

ion formed	atom	proton affinity (eV)
C=C(C)COOC(C)=[OH+]	O	8.675
C=C(C)C[OH+]OC(C)=O	O	8.212

CC(=O)OC1CCC(N(C)C)C(Cl)C1

ion formed	atom	proton affinity (eV)
CC(=O)OC1CCC([NH+](C)C)C(Cl)C1	N	10.080
CC(=[OH+])OC1CCC(N(C)C)C(Cl)C1	O	8.691

C#CC(C)=NO

ion formed	atom	proton affinity (eV)
C#CC(C)=[NH+]O	N	8.875
C#CC(C)=N[OH2+]	O	7.829

Sc1ccc(-c2ccccc2)s1

ion formed	atom	proton affinity (eV)
[SH2+]c1ccc(-c2ccccc2)s1	S	8.221